Bonds broken and formed (calculated, isolated molecules, 298.15 K, bond dissociation enthalpies in kcal/mol, from a machine-learned potential, ±0.5 kcal/mol):

C=Cc1cc(O)no1 + CCl (chloromethane) → C (methane) + C=Cc1onc(O)c1Cl: ΔH -0.3 kcal/mol
  broken: H-C in C=Cc1cc(O)no1 122.3, C-Cl in CCl (chloromethane) 83.6
  formed: H-C in C (methane) 104.7, C-Cl in C=Cc1onc(O)c1Cl 101.5

C=Cc1cc(OC)on1 + OO (hydrogen peroxide) → C=C(O)c1cc(OC)on1 + O (water): ΔH -69.5 kcal/mol
  broken: C-H in C=Cc1cc(OC)on1 108.3, O-O in OO (hydrogen peroxide) 50.1
  formed: C-O in C=C(O)c1cc(OC)on1 109.3, H-O in O (water) 118.6

CC(=O)c1cc(N)on1 + N (ammonia) → Nc1cc(N)on1 + CC=O (acetaldehyde): ΔH 10.1 kcal/mol
  broken: C-C in CC(=O)c1cc(N)on1 101.3, N-H in N (ammonia) 107.2
  formed: C-N in Nc1cc(N)on1 109.3, C-H in CC=O (acetaldehyde) 89.1

CC(C)c1cc(N)no1 + CCl (chloromethane) → CC(C)(C)c1cc(N)no1 + Cl (hydrogen chloride): ΔH -10.2 kcal/mol
  broken: C-H in CC(C)c1cc(N)no1 84.5, C-Cl in CCl (chloromethane) 83.6
  formed: C-C in CC(C)(C)c1cc(N)no1 75.3, H-Cl in Cl (hydrogen chloride) 103.0

CC(C)c1cc(S)no1 + [H][H] (hydrogen) → S (hydrogen sulfide) + CC(C)c1ccno1: ΔH -11.5 kcal/mol
  broken: S-C in CC(C)c1cc(S)no1 91.8, H-H in [H][H] (hydrogen) 104.1
  formed: S-H in S (hydrogen sulfide) 90.9, C-H in CC(C)c1ccno1 116.5

CCc1cc(C)on1 + CCl (chloromethane) → CCc1cc(CC)on1 + Cl (hydrogen chloride): ΔH -7.2 kcal/mol
  broken: C-H in CCc1cc(C)on1 90.1, C-Cl in CCl (chloromethane) 83.6
  formed: C-C in CCc1cc(CC)on1 77.9, H-Cl in Cl (hydrogen chloride) 103.0

CCc1cc(C=O)on1 + BrBr (bromine) → O=Cc1cc(CCBr)no1 + Br (hydrogen bromide): ΔH -9.9 kcal/mol
  broken: C-H in CCc1cc(C=O)on1 102.0, Br-Br in BrBr (bromine) 46.0
  formed: C-Br in O=Cc1cc(CCBr)no1 70.7, H-Br in Br (hydrogen bromide) 87.2